Computed tautomers (gas phase, 298.15 K, ±1.4 kJ/mol):

{"tautomer_a": "C=C(O)OC(C)F", "tautomer_b": "CC(=O)OC(C)F", "delta_h_a_to_b_kj_per_mol": -105.2, "delta_g_a_to_b_kj_per_mol": -108.0, "b_at_equilibrium": ">99"}